# Conformers, calculated (gas phase, atoms numbered as in the SMILES, hydrogens last, from a machine-learned potential, ±0.1 kcal/mol)

## COC(=O)CC(=O)c1cccc(N(C)C)c1

| conformer | shape | ΔE (kcal/mol) |
| --- | --- | --- |
| 1 | C1-O2-C3-O4 1°; O2-C3-C5-C6 50°; C3-C5-C6-O7 -121°; C5-C6-C8-C9 -172°; C11-C12-N13-C14 163° | 0.00 |
| 2 | C1-O2-C3-O4 -1°; O2-C3-C5-C6 -47°; C3-C5-C6-O7 118°; C5-C6-C8-C9 -6°; C11-C12-N13-C14 -20° | 0.11 |
| 3 | C1-O2-C3-O4 4°; O2-C3-C5-C6 85°; C3-C5-C6-O7 0°; C5-C6-C8-C9 -1°; C11-C12-N13-C14 -164° | 0.31 |
| 4 | C1-O2-C3-O4 -5°; O2-C3-C5-C6 -84°; C3-C5-C6-O7 1°; C5-C6-C8-C9 0°; C11-C12-N13-C14 -164° | 0.32 |
| 5 | C1-O2-C3-O4 0°; O2-C3-C5-C6 -144°; C3-C5-C6-O7 -118°; C5-C6-C8-C9 7°; C11-C12-N13-C14 -20° | 0.74 |

## COC(=O)CC(=O)c1cccc(N)c1

| conformer | shape | ΔE (kcal/mol) |
| --- | --- | --- |
| 1 | C1-O2-C3-O4 1°; O2-C3-C5-C6 45°; C3-C5-C6-O7 -120°; C5-C6-C8-C9 8°; C11-C12-N13-H23 27° | 0.00 |
| 2 | C1-O2-C3-O4 1°; O2-C3-C5-C6 55°; C3-C5-C6-O7 -119°; C5-C6-C8-C9 -173°; C11-C12-N13-H23 157° | 0.15 |
| 3 | C1-O2-C3-O4 -5°; O2-C3-C5-C6 -83°; C3-C5-C6-O7 0°; C5-C6-C8-C9 1°; C11-C12-N13-H23 -28° | 0.30 |
| 4 | C1-O2-C3-O4 0°; O2-C3-C5-C6 -139°; C3-C5-C6-O7 -117°; C5-C6-C8-C9 7°; C11-C12-N13-H23 159° | 0.73 |

## COC(=O)CC(=O)c1cccc(NC(C)=O)c1

| conformer | shape | ΔE (kcal/mol) |
| --- | --- | --- |
| 1 | C1-O2-C3-O4 -1°; O2-C3-C5-C6 -46°; C3-C5-C6-O7 119°; C5-C6-C8-C9 -5°; C11-C12-N13-C14 -1° | 0.00 |
| 2 | C1-O2-C3-O4 -4°; O2-C3-C5-C6 -85°; C3-C5-C6-O7 1°; C5-C6-C8-C9 1°; C11-C12-N13-C14 1° | 0.26 |
| 3 | C1-O2-C3-O4 -5°; O2-C3-C5-C6 -84°; C3-C5-C6-O7 0°; C5-C6-C8-C9 178°; C11-C12-N13-C14 176° | 0.36 |
| 4 | C1-O2-C3-O4 0°; O2-C3-C5-C6 -142°; C3-C5-C6-O7 -118°; C5-C6-C8-C9 10°; C11-C12-N13-C14 -1° | 0.53 |

## COC(=O)CC(=O)c1cccc(S(C)(=O)=O)c1

| conformer | shape | ΔE (kcal/mol) |
| --- | --- | --- |
| 1 | C1-O2-C3-O4 0°; O2-C3-C5-C6 -72°; C3-C5-C6-O7 117°; C5-C6-C8-C9 168°; C11-C12-S13-C14 -109° | 0.00 |
| 2 | C1-O2-C3-O4 -3°; O2-C3-C5-C6 -133°; C3-C5-C6-O7 -127°; C5-C6-C8-C9 -171°; C11-C12-S13-C14 -94° | 0.10 |
| 3 | C1-O2-C3-O4 0°; O2-C3-C5-C6 -166°; C3-C5-C6-O7 105°; C5-C6-C8-C9 -175°; C11-C12-S13-C14 -90° | 0.22 |
| 4 | C1-O2-C3-O4 0°; O2-C3-C5-C6 -50°; C3-C5-C6-O7 122°; C5-C6-C8-C9 -11°; C11-C12-S13-C14 -98° | 0.88 |
| 5 | C1-O2-C3-O4 0°; O2-C3-C5-C6 165°; C3-C5-C6-O7 -102°; C5-C6-C8-C9 -7°; C11-C12-S13-C14 -98° | 1.58 |

## COC(=O)CC(=O)c1cccc(S)c1

| conformer | shape | ΔE (kcal/mol) |
| --- | --- | --- |
| 1 | C1-O2-C3-O4 1°; O2-C3-C5-C6 45°; C3-C5-C6-O7 -120°; C5-C6-C8-C9 8°; C11-C12-S13-H23 178° | 0.00 |
| 2 | C1-O2-C3-O4 1°; O2-C3-C5-C6 52°; C3-C5-C6-O7 -120°; C5-C6-C8-C9 -173°; C11-C12-S13-H23 171° | 0.00 |
| 3 | C1-O2-C3-O4 -5°; O2-C3-C5-C6 -82°; C3-C5-C6-O7 -1°; C5-C6-C8-C9 0°; C11-C12-S13-H23 178° | 0.40 |
| 4 | C1-O2-C3-O4 -1°; O2-C3-C5-C6 144°; C3-C5-C6-O7 118°; C5-C6-C8-C9 -9°; C11-C12-S13-H23 177° | 0.69 |

## COC(=O)CC(=O)c1cccc(SC)c1

| conformer | shape | ΔE (kcal/mol) |
| --- | --- | --- |
| 1 | C1-O2-C3-O4 0°; O2-C3-C5-C6 -49°; C3-C5-C6-O7 118°; C5-C6-C8-C9 -6°; C11-C12-S13-C14 -180° | 0.00 |
| 2 | C1-O2-C3-O4 -4°; O2-C3-C5-C6 -83°; C3-C5-C6-O7 0°; C5-C6-C8-C9 -1°; C11-C12-S13-C14 180° | 0.34 |
| 3 | C1-O2-C3-O4 0°; O2-C3-C5-C6 -138°; C3-C5-C6-O7 -120°; C5-C6-C8-C9 -173°; C11-C12-S13-C14 1° | 1.14 |